Computed tautomers (isolated molecules, 298.15 K, ±2 kJ/mol)

{"tautomer_a": "NCC1CC(c2ccccc2)=C(O)O1", "tautomer_b": "NCC1CC(c2ccccc2)C(=O)O1", "delta_h_a_to_b_kj_per_mol": -80, "delta_g_a_to_b_kj_per_mol": -80}
{"tautomer_a": "O=C(O)C1=C(O)OC(Br)C1", "tautomer_b": "O=C(O)C1CC(Br)OC1=O", "delta_h_a_to_b_kj_per_mol": -38, "delta_g_a_to_b_kj_per_mol": -38}
{"tautomer_a": "O=C1OC(Br)CC1=C(O)O", "tautomer_b": "O=C(O)C1CC(Br)OC1=O", "delta_h_a_to_b_kj_per_mol": -37, "delta_g_a_to_b_kj_per_mol": -38}
{"tautomer_a": "O=C(O)C1=C(O)OC(C(F)(F)F)C1", "tautomer_b": "O=C(O)C1CC(C(F)(F)F)OC1=O", "delta_h_a_to_b_kj_per_mol": -36, "delta_g_a_to_b_kj_per_mol": -36}
{"tautomer_a": "O=C1OC(C(F)(F)F)CC1=C(O)O", "tautomer_b": "O=C(O)C1CC(C(F)(F)F)OC1=O", "delta_h_a_to_b_kj_per_mol": -35, "delta_g_a_to_b_kj_per_mol": -36}
{"tautomer_a": "O=C(O)C1=C(O)OC(Cc2ccccc2)C1", "tautomer_b": "O=C(O)C1CC(Cc2ccccc2)OC1=O", "delta_h_a_to_b_kj_per_mol": -37, "delta_g_a_to_b_kj_per_mol": -40}
{"tautomer_a": "O=C1OC(Cc2ccccc2)CC1=C(O)O", "tautomer_b": "O=C(O)C1CC(Cc2ccccc2)OC1=O", "delta_h_a_to_b_kj_per_mol": -38, "delta_g_a_to_b_kj_per_mol": -41}